## Conformers (computed, gas phase, atoms numbered as in the SMILES, hydrogens last, ±0.1 kcal/mol)

### C=CC[C@H]1CC[C@@H](B(O)O)C1=O

conformer	shape	ΔE (kcal/mol)
1	C1-C2-C3-C4 116°; C2-C3-C4-C5 64°; C6-C7-B8-O9 -25°; C7-B8-O9-H24 -178°; C7-B8-O10-H25 -6°; hydrogen bond O10-H···O12 2.01 Å	0.00
2	C1-C2-C3-C4 125°; C2-C3-C4-C5 -177°; C6-C7-B8-O9 154°; C7-B8-O9-H24 -5°; C7-B8-O10-H25 -179°; hydrogen bond O9-H···O12 1.98 Å	1.27
3	C1-C2-C3-C4 122°; C2-C3-C4-C5 -177°; C6-C7-B8-O9 154°; C7-B8-O9-H24 -4°; C7-B8-O10-H25 0°; hydrogen bond O9-H···O12 2.00 Å	4.02
4	C1-C2-C3-C4 124°; C2-C3-C4-C5 -177°; C6-C7-B8-O9 45°; C7-B8-O9-H24 178°; C7-B8-O10-H25 -176°	8.58

### C[C@H]1CC[C@H](OC(C)(C)C)C1

conformer	shape	ΔE (kcal/mol)
1	C4-C5-O6-C7 103°; C5-O6-C7-C8 69°	0.00
2	C4-C5-O6-C7 106°; C5-O6-C7-C8 -175°	0.04
3	C4-C5-O6-C7 137°; C5-O6-C7-C8 176°	0.26
4	C4-C5-O6-C7 104°; C5-O6-C7-C8 -55°	0.51
5	C4-C5-O6-C7 99°; C5-O6-C7-C8 70°	1.10

### C[C@H]1CC[C@@H](OC(C)(C)C)C1

conformer	shape	ΔE (kcal/mol)
1	C4-C5-O6-C7 -97°; C5-O6-C7-C8 172°	0.00
2	C4-C5-O6-C7 -146°; C5-O6-C7-C8 -53°	0.26
3	C4-C5-O6-C7 -99°; C5-O6-C7-C8 -70°	0.78
4	C4-C5-O6-C7 -171°; C5-O6-C7-C8 40°	1.21

### C#CC[C@](O)(C#N)C=O

conformer	shape	ΔE (kcal/mol)
1	C2-C3-C4-O5 179°; C3-C4-O5-H13 127°; C3-C4-C8-O9 -120°; hydrogen bond O5-H···O9 2.01 Å	0.00
2	C2-C3-C4-O5 -68°; C3-C4-O5-H13 125°; C3-C4-C8-O9 -124°; hydrogen bond O5-H···O9 2.02 Å	0.24
3	C2-C3-C4-O5 56°; C3-C4-O5-H13 -53°; C3-C4-C8-O9 19°	1.56
4	C2-C3-C4-O5 62°; C3-C4-O5-H13 125°; C3-C4-C8-O9 -120°; hydrogen bond O5-H···O9 2.03 Å	1.85
5	C2-C3-C4-O5 -50°; C3-C4-O5-H13 41°; C3-C4-C8-O9 19°	2.47

### Cc1c(S)c(C(N)=O)cc(CO)c1/C=N\c1cn[nH]n1

conformer	shape	ΔE (kcal/mol)
1	C2-C3-S4-H24 167°; C3-C5-C6-N7 -147°; C5-C6-N7-H25 16°; C9-C10-C11-O12 78°; C10-C11-O12-H30 51°; hydrogen bond O12-H···N20 2.01 Å	0.00
2	C2-C3-S4-H24 -168°; C3-C5-C6-N7 145°; C5-C6-N7-H25 -174°; C9-C10-C11-O12 -111°; C10-C11-O12-H30 56°	2.42
3	C2-C3-S4-H24 -168°; C3-C5-C6-N7 148°; C5-C6-N7-H25 -14°; C9-C10-C11-O12 13°; C10-C11-O12-H30 -171°	2.85
4	C2-C3-S4-H24 167°; C3-C5-C6-N7 -146°; C5-C6-N7-H25 15°; C9-C10-C11-O12 15°; C10-C11-O12-H30 69°	3.09

### OCCc1ccc(O)nn1

conformer	shape	ΔE (kcal/mol)
1	H11-O1-C2-C3 63°; O1-C2-C3-C4 -68°; C2-C3-C4-C5 -160°; C6-C7-O8-H18 -180°; hydrogen bond O1-H···N10 2.08 Å	0.00
2	H11-O1-C2-C3 -173°; O1-C2-C3-C4 66°; C2-C3-C4-C5 -79°; C6-C7-O8-H18 -180°	1.87